Bonds broken and formed, calculated (isolated molecules, 298.15 K, bond dissociation enthalpies in kcal/mol, ±0.5 kcal/mol)

COC(=O)c1nnon1 + hydrogen peroxide, OO -> O=C(O)c1nnon1 + methyl hydroperoxide, COO; broken C-O in COC(=O)c1nnon1 101.4, O-O in hydrogen peroxide, OO 50.1; formed C-O in O=C(O)c1nnon1 109.3, O-O in methyl hydroperoxide, COO 44.1; ΔH 151.5 - 153.4 = -1.9 kcal/mol

COC(=O)c1occ2nnccc12 + hydrogen chloride, Cl -> COC(=O)c1oc(Cl)c2nnccc12 + hydrogen, [H][H]; broken C-H in COC(=O)c1occ2nnccc12 120.9, Cl-H in hydrogen chloride, Cl 103.0; formed C-Cl in COC(=O)c1oc(Cl)c2nnccc12 101.2, H-H in hydrogen, [H][H] 104.1; ΔH 223.9 - 205.3 = 18.6 kcal/mol

COC(=O)n1ccc(C)n1 + hydrogen chloride, Cl -> COC(=O)n1cc(Cl)c(C)n1 + hydrogen, [H][H]; broken C-H in COC(=O)n1ccc(C)n1 120.3, Cl-H in hydrogen chloride, Cl 103.0; formed C-Cl in COC(=O)n1cc(Cl)c(C)n1 101.6, H-H in hydrogen, [H][H] 104.1; ΔH 223.3 - 205.7 = 17.6 kcal/mol